Calculated conformers (gas phase, atoms numbered as in the SMILES, hydrogens last, from a machine-learned potential, ±0.4 kJ/mol):

CP(C)c1cnc(C(F)F)c(CC[C@@H](CO)[C@H]2CO2)c1:

conformer: shape | relative energy (kJ/mol)
- 1: C1-P2-C4-C5 -13°; N6-C7-C8-F9 -118°; C7-C11-C12-C13 92°; C11-C12-C13-C14 55°; C12-C13-C14-C15 67°; hydrogen bond O16-H···O19 2.06 Å | 0.00
- 2: C1-P2-C4-C5 -18°; N6-C7-C8-F9 123°; C7-C11-C12-C13 97°; C11-C12-C13-C14 -177°; C12-C13-C14-C15 64° | 6.08
- 3: C1-P2-C4-C5 170°; N6-C7-C8-F9 122°; C7-C11-C12-C13 -121°; C11-C12-C13-C14 63°; C12-C13-C14-C15 162° | 9.28
- 4: C1-P2-C4-C5 -11°; N6-C7-C8-F9 122°; C7-C11-C12-C13 117°; C11-C12-C13-C14 -65°; C12-C13-C14-C15 90°; hydrogen bond O16-H···O19 2.02 Å | 12.68
- 5: C1-P2-C4-C5 74°; N6-C7-C8-F9 -118°; C7-C11-C12-C13 -133°; C11-C12-C13-C14 68°; C12-C13-C14-C15 166° | 13.73

CCN(N)c1nsc(Cl)n1:

- 1: C1-C2-N3-N4 70°; C2-N3-N4-H16 -110°; C2-N3-C5-N6 156° | 0.00
- 2: C1-C2-N3-N4 69°; C2-N3-N4-H16 -136°; C2-N3-C5-N6 -155° | 2.38
- 3: C1-C2-N3-N4 -71°; C2-N3-N4-H16 -136°; C2-N3-C5-N6 15° | 4.08
- 4: C1-C2-N3-N4 64°; C2-N3-N4-H16 108°; C2-N3-C5-N6 16° | 6.91

17
CCN(N)c1nsc(Cl)n1 conformer 1, 0.00 kJ/mol
C 0.0285 -0.9624 -1.8629
C -0.5223 -1.3333 -0.4964
N -0.8733 -0.1692 0.3092
N -2.0055 0.5330 -0.1565
C 0.1151 0.5746 0.8850
N -0.0774 1.8425 1.2065
S 1.2993 2.3803 1.9440
C 2.0648 0.8641 1.7496
Cl 3.6542 0.5641 2.2791
N 1.3253 -0.0244 1.1645
H 0.2307 -1.8603 -2.4453
H 0.9597 -0.4050 -1.7639
H -0.6906 -0.3561 -2.4116
H -1.4342 -1.9169 -0.5940
H 0.2022 -1.9128 0.0692
H -1.7009 1.4291 -0.5278
H -2.5756 0.7526 0.6513

17
CCN(N)c1nsc(Cl)n1 conformer 2, 2.38 kJ/mol
C 0.9169 1.1065 -2.0507
C 0.1543 1.0964 -0.7423
N 0.5100 -0.0679 0.0618
N 1.8286 -0.0322 0.5616
C -0.4232 -0.6878 0.8413
N -0.0670 -1.3817 1.9091
S -1.4357 -2.0549 2.5429
C -2.4143 -1.3377 1.3385
Cl -4.1016 -1.5530 1.2779
N -1.7529 -0.6272 0.4814
H 1.9886 1.1036 -1.8665
H 0.6667 1.9998 -2.6212
H 0.6609 0.2317 -2.6460
H 0.3696 2.0020 -0.1677
H -0.9163 1.0488 -0.9167
H 2.2303 -0.9522 0.4286
H 1.7849 0.1059 1.5680

17
CCN(N)c1nsc(Cl)n1 conformer 3, 4.08 kJ/mol
C -0.4080 -0.9200 -2.0108
C 0.8387 -0.8475 -1.1447
N 0.7764 0.2144 -0.1519
N 0.8678 1.5175 -0.6853
C 0.0363 0.0202 0.9783
N -0.3777 -1.1819 1.3429
S -1.1518 -1.0202 2.7893
C -0.8998 0.6677 2.8069
Cl -1.4575 1.6710 4.0636
N -0.2490 1.1086 1.7744
H -1.2843 -1.1398 -1.4025
H -0.3053 -1.7072 -2.7565
H -0.5631 0.0232 -2.5325
H 0.9904 -1.7810 -0.6081
H 1.7189 -0.6470 -1.7507
H 1.5019 2.0454 -0.0998
H -0.0339 1.9767 -0.6127

17
CCN(N)c1nsc(Cl)n1 conformer 4, 6.91 kJ/mol
C -1.5630 -1.4496 -1.5187
C -1.0489 -1.0400 -0.1544
N -0.1693 0.1173 -0.2482
N -0.8085 1.2894 -0.7074
C 0.8539 0.2526 0.6493
N 1.2785 -0.7555 1.3924
S 2.5673 -0.2190 2.2674
C 2.4470 1.3475 1.6021
Cl 3.4946 2.6170 2.0354
N 1.4831 1.4757 0.7428
H -2.2337 -2.3020 -1.4209
H -2.1080 -0.6315 -1.9829
H -0.7362 -1.7320 -2.1684
H -1.8825 -0.8074 0.5159
H -0.4693 -1.8387 0.2996
H -0.9132 1.9368 0.0670
H -0.1919 1.7394 -1.3708

NN[C@@]12NCN[C@@H]1C[C@@H]2B(O)O:

- 1: H13-N1-N2-C3 -81°; N1-N2-C3-N4 -60°; C8-C9-B10-O11 70°; C9-B10-O11-H24 2°; C9-B10-O12-H25 3°; hydrogen bond O12-H···N4 1.87 Å | 0.00
- 2: H13-N1-N2-C3 89°; N1-N2-C3-N4 62°; C8-C9-B10-O11 -113°; C9-B10-O11-H24 6°; C9-B10-O12-H25 1°; hydrogen bond O11-H···N4 1.89 Å | 2.35
- 3: H13-N1-N2-C3 -82°; N1-N2-C3-N4 68°; C8-C9-B10-O11 64°; C9-B10-O11-H24 2°; C9-B10-O12-H25 4°; hydrogen bond O12-H···N4 1.93 Å | 7.45
- 4: H13-N1-N2-C3 -86°; N1-N2-C3-N4 -64°; C8-C9-B10-O11 -7°; C9-B10-O11-H24 -178°; C9-B10-O12-H25 6° | 10.54
- 5: H13-N1-N2-C3 -146°; N1-N2-C3-N4 -50°; C8-C9-B10-O11 -9°; C9-B10-O11-H24 -178°; C9-B10-O12-H25 174° | 26.47

CC(=O)S[C@@H]1C[C@@H](S(=O)(=O)[C@H]2CSCO2)[C@]2(S(C)(=O)=O)NCC[C@@H]12:

- 1: C1-C2-S4-C5 177°; C2-S4-C5-C6 56°; C6-C7-S8-O9 171°; C7-S8-C11-C12 -179°; C7-C16-S17-C18 -73° | 0.00
- 2: C1-C2-S4-C5 177°; C2-S4-C5-C6 -69°; C6-C7-S8-O9 136°; C7-S8-C11-C12 176°; C7-C16-S17-C18 -109° | 0.56
- 3: C1-C2-S4-C5 178°; C2-S4-C5-C6 57°; C6-C7-S8-O9 -59°; C7-S8-C11-C12 176°; C7-C16-S17-C18 30° | 7.03
- 4: C1-C2-S4-C5 178°; C2-S4-C5-C6 -68°; C6-C7-S8-O9 -95°; C7-S8-C11-C12 176°; C7-C16-S17-C18 -108° | 11.40
- 5: C1-C2-S4-C5 179°; C2-S4-C5-C6 -166°; C6-C7-S8-O9 -93°; C7-S8-C11-C12 178°; C7-C16-S17-C18 -107° | 13.61

CN(C)CCCCN(C)C:

- 1: C1-N2-C4-C5 172°; N2-C4-C5-C6 -60°; C4-C5-C6-C7 81°; C5-C6-C7-N8 55°; C6-C7-N8-C9 67° | 0.00
- 2: C1-N2-C4-C5 171°; N2-C4-C5-C6 -57°; C4-C5-C6-C7 180°; C5-C6-C7-N8 57°; C6-C7-N8-C9 67° | 1.04
- 3: C1-N2-C4-C5 -66°; N2-C4-C5-C6 -168°; C4-C5-C6-C7 -58°; C5-C6-C7-N8 -51°; C6-C7-N8-C9 172° | 2.79
- 4: C1-N2-C4-C5 -172°; N2-C4-C5-C6 57°; C4-C5-C6-C7 175°; C5-C6-C7-N8 174°; C6-C7-N8-C9 67° | 3.04
- 5: C1-N2-C4-C5 -169°; N2-C4-C5-C6 175°; C4-C5-C6-C7 -179°; C5-C6-C7-N8 175°; C6-C7-N8-C9 69° | 3.87

CC(=O)c1cc(C(C)C)ccc1C(C)(C)C:

- 1: C1-C2-C4-C5 -66°; C5-C6-C7-C8 58°; C11-C12-C13-C14 134° | 0.00
- 2: C1-C2-C4-C5 66°; C5-C6-C7-C8 110°; C11-C12-C13-C14 -135° | 0.34
- 3: C1-C2-C4-C5 -95°; C5-C6-C7-C8 63°; C11-C12-C13-C14 -45° | 8.54
- 4: C1-C2-C4-C5 -103°; C5-C6-C7-C8 62°; C11-C12-C13-C14 -24° | 12.15